# Proton affinities, calculated (gas phase, 298.15 K, from a machine-learned potential, ±0.02 eV)

## CC#CC1C=C1S(C)=O

ion formed: atom | proton affinity (eV)
- CC#CC1C=C1S(C)=[OH+]: O | 9.131

## CC(=O)C1=CC1

- CC(=[OH+])C1=CC1: O | 8.669

## CC(=O)C1=CC1C(F)F

- CC(=[OH+])C1=CC1C(F)F: O | 8.610

## CC(=O)C1=CC1P(C)C

- CC(=O)C1=CC1[PH+](C)C: P | 10.085
- CC(=[OH+])C1=CC1P(C)C: O | 8.924

## CC(=O)CC1=CC1

- CC(=[OH+])CC1=CC1: O | 8.697

## CC(=O)CC1=CC1CN

- CC(=O)CC1=CC1C[NH3+]: N | 10.361

## CC(=O)NC1=CC1

- CC(=[OH+])NC1=CC1: O | 8.962

## CC(=O)OC1=CC1

- CC(=[OH+])OC1=CC1: O | 8.248